Electron affinities of radicals (computed, gas phase, 298.15 K, from a machine-learned potential, ±0.02 eV)

{"radical": "CC(=O)C=C([O])CCF", "anion": "CC(=O)C=C([O-])CCF", "electron_affinity_ev": 3.063}